Relaxed molecules, calculated positions (Å). Atoms in the order of the SMILES, hydrogens last

**Cc1ccc(C[C@@H](C#N)OC(F)(F)F)cc1**

Bonds of each atom but hydrogen, with their lengths:
C1: C2 1.502, H17 1.088, H18 1.091, H19 1.090
C2: C1 1.502, C3 1.396, C16 1.393
C3: C2 1.396, C4 1.388, H20 1.082
C4: C3 1.388, C5 1.393, H21 1.082
C5: C4 1.393, C6 1.502, C15 1.393
C6: C5 1.502, C7 1.526, H22 1.090, H23 1.089
C7: C6 1.526, C8 1.471, O10 1.431, H24 1.091
C8: C7 1.471, N9 1.157
N9: C8 1.157
O10: C7 1.431, C11 1.347
C11: O10 1.347, F12 1.334, F13 1.315, F14 1.335
F12: C11 1.334
F13: C11 1.315
F14: C11 1.335
C15: C5 1.393, C16 1.391, H25 1.084
C16: C2 1.393, C15 1.391, H26 1.082

Triple bond: C8#N9
Aromatic bonds: C2:C3, C2:C16, C3:C4, C4:C5, C5:C15, C15:C16

C7 [C@@H]: H24, C8, O10 clockwise seen from C6

| atom | x (Å) | y (Å) | z (Å) |
| --- | --- | --- | --- |
| C1 | 3.395 | 2.132 | -0.655 |
| C2 | 2.261 | 1.147 | -0.678 |
| C3 | 2.199 | 0.109 | 0.253 |
| C4 | 1.141 | -0.790 | 0.254 |
| C5 | 0.115 | -0.678 | -0.681 |
| C6 | -1.063 | -1.610 | -0.652 |
| C7 | -2.184 | -1.056 | 0.223 |
| C8 | -3.397 | -1.882 | 0.117 |
| N9 | -4.334 | -2.548 | -0.012 |
| O10 | -1.717 | -1.060 | 1.576 |
| C11 | -2.139 | -0.033 | 2.338 |
| F12 | -3.470 | 0.050 | 2.382 |
| F13 | -1.681 | -0.217 | 3.557 |
| F14 | -1.695 | 1.142 | 1.887 |
| C15 | 0.176 | 0.351 | -1.618 |
| C16 | 1.236 | 1.251 | -1.615 |
| H17 | 3.410 | 2.735 | -1.560 |
| H18 | 3.303 | 2.807 | 0.197 |
| H19 | 4.355 | 1.623 | -0.567 |
| H20 | 2.989 | 0.005 | 0.985 |
| H21 | 1.111 | -1.583 | 0.989 |
| H22 | -1.468 | -1.754 | -1.654 |
| H23 | -0.787 | -2.589 | -0.263 |
| H24 | -2.423 | -0.037 | -0.084 |
| H25 | -0.605 | 0.447 | -2.363 |
| H26 | 1.268 | 2.040 | -2.355 |

**CO/C=C/[C@@H](O)CC(C)=O**

Bonds of each atom but hydrogen, with their lengths:
C1: O2 1.416, H11 1.085, H12 1.091, H13 1.090
O2: C1 1.416, C3 1.351
C3: O2 1.351, C4 1.335, H14 1.082
C4: C3 1.335, C5 1.500, H15 1.081
C5: C4 1.500, O6 1.421, C7 1.529, H16 1.090
O6: C5 1.421, H17 0.964
C7: C5 1.529, C8 1.512, H18 1.092, H19 1.095
C8: C7 1.512, C9 1.504, O10 1.216
C9: C8 1.504, H20 1.085, H21 1.091, H22 1.090
O10: C8 1.216

Double bonds: C3=C4, C8=O10

C5 [C@@H]: H16, O6, C7 clockwise seen from C4
C3=C4 E: O2 and C5 on opposite sides

| atom | x (Å) | y (Å) | z (Å) |
| --- | --- | --- | --- |
| C1 | 0.214 | 1.020 | -3.283 |
| O2 | 1.275 | 0.113 | -3.042 |
| C3 | 1.505 | -0.183 | -1.744 |
| C4 | 0.844 | 0.261 | -0.672 |
| C5 | 1.247 | -0.171 | 0.707 |
| O6 | 1.732 | 0.907 | 1.495 |
| C7 | 0.117 | -0.896 | 1.438 |
| C8 | -1.103 | -0.042 | 1.698 |
| C9 | -2.351 | -0.765 | 2.123 |
| O10 | -1.080 | 1.168 | 1.580 |
| H11 | 0.169 | 1.157 | -4.358 |
| H12 | -0.731 | 0.613 | -2.921 |
| H13 | 0.404 | 1.975 | -2.794 |
| H14 | 2.341 | -0.864 | -1.653 |
| H15 | 0.019 | 0.955 | -0.753 |
| H16 | 2.086 | -0.862 | 0.620 |
| H17 | 0.985 | 1.506 | 1.607 |
| H18 | -0.188 | -1.789 | 0.888 |
| H19 | 0.478 | -1.234 | 2.415 |
| H20 | -3.106 | -0.052 | 2.437 |
| H21 | -2.726 | -1.352 | 1.283 |
| H22 | -2.129 | -1.464 | 2.929 |